Calculated bonds broken and formed (gas phase, 298.15 K, bond dissociation enthalpies in kJ/mol, ±2 kJ/mol):

CC(C)C1CCCC(P(=O)(O)O)C1 + C (methane) -> CC1CCCC(P(=O)(O)O)C1 + CCC (propane); broken C-C in CC(C)C1CCCC(P(=O)(O)O)C1 359.4, C-H in C (methane) 438.0; formed C-C in CC1CCCC(P(=O)(O)O)C1 374.9, C-H in CCC (propane) 411.8; ΔH 797.4 - 786.7 = 10.7 kJ/mol

CC(C)C1CCCC([N+](=O)[O-])C1 + ClCl (chlorine) -> CC(C)Cl + O=[N+]([O-])C1CCCC(Cl)C1; broken C-C in CC(C)C1CCCC([N+](=O)[O-])C1 358.8, Cl-Cl in ClCl (chlorine) 242.0; formed C-Cl in CC(C)Cl 356.8, C-Cl in O=[N+]([O-])C1CCCC(Cl)C1 355.4; ΔH 600.8 - 712.2 = -111.4 kJ/mol

CC1CCCC(C(C)(C)C)C1 + C (methane) -> CC(C)(C)C (neopentane) + CC1CCCCC1 (methylcyclohexane); broken C-C in CC1CCCC(C(C)(C)C)C1 347.6, C-H in C (methane) 438.0; formed C-C in CC(C)(C)C (neopentane) 366.4, C-H in CC1CCCCC1 (methylcyclohexane) 414.0; ΔH 785.6 - 780.4 = 5.2 kJ/mol